Heats of reaction, computed (isolated molecules, 298.15 K, ±0.03 eV)

reaction,reaction enthalpy (eV),Gibbs energy of reaction (eV)
CC(C[Si](C)(C)C)C(F)F + formic acid (O=CO) → C[Si](C)(C)CC(C(=O)O)C(F)F + methane (C),-0.342,-0.252
C[Si](C)(C)CCC(F)F + carbon dioxide (O=C=O) → C[Si](C)(C)CC(C(=O)O)C(F)F,0.349,0.840
C[Si](C)(C)CCC=O + carbon dioxide (O=C=O) → C[Si](C)(C)CC(C=O)C(=O)O,0.364,0.888
C[Si](C)(C)CC(CO)C(=O)O → C[Si](C)(C)CC(C=O)C(=O)O + hydrogen ([H][H]),0.876,0.513
C[Si](C)(C)C(Cl)C(Cl)C(=O)O + hydrogen chloride (Cl) → C[Si](C)(C)CC(Cl)C(=O)O + chlorine (ClCl),1.173,1.144
C[Si](C)(C)CCCl + carbon dioxide (O=C=O) → C[Si](C)(C)CC(Cl)C(=O)O,0.386,0.889
acetic acid (CC(=O)O) + Cc1ccc(CCS(C)(=O)=O)cc1 → Cc1ccc(CC(C(=O)O)S(C)(=O)=O)cc1 + methane (C),0.005,0.119
Cc1ccc(CC(C(=O)O)S(C)(=O)=O)cc1[N+](=O)[O-] + water (O) → Cc1ccc(CC(C(=O)O)S(C)(=O)=O)cc1 + nitric acid (O[N+](=O)[O-]),1.175,1.044
O=C(O)CCc1ccc(CCl)cc1 + hydrogen chloride (Cl) → Cc1ccc(CCC(=O)O)cc1 + chlorine (ClCl),1.190,1.144
CNC(=O)CCc1ccc(C)cc1 + water (O) → Cc1ccc(CCC(=O)O)cc1 + methylamine (CN),0.312,0.279
N#CC(C(=O)O)C(Cl)B(O)O + hydrogen chloride (Cl) → N#CC(CB(O)O)C(=O)O + chlorine (ClCl),1.034,1.018
acetic acid (CC(=O)O) + N#CCCB(O)O → N#CC(CB(O)O)C(=O)O + methane (C),0.032,0.142
N#CC(C(=O)O)C(Cl)CCO + hydrogen chloride (Cl) → N#CC(CCCO)C(=O)O + chlorine (ClCl),1.234,1.203
N#CCCCCO + carbon dioxide (O=C=O) → N#CC(CCCO)C(=O)O,0.476,0.943
COC(=O)CCC(CC#N)C(=O)O + water (O) → N#CCC(CCC(=O)O)C(=O)O + methanol (CO),0.226,0.171
acetonitrile (CC#N) + CC(CCC(=O)O)C(=O)O → N#CCC(CCC(=O)O)C(=O)O + methane (C),0.031,0.102